# Geometry and vibrations, calculated (gas phase, Å, at the energy minimum)

## O=C(N[C@H]1CCN[C@H](C(F)F)C1)N[C@H]1CNCCC[C@@H]2CNS[C@@H]21, C15H27F2N5OS

51
C15H27F2N5OS
H -1.26 2.20 3.38
C 1.65 -1.10 3.32
O -2.24 -0.76 -1.36
C 0.08 1.17 4.51
H -0.21 -1.55 -5.66
C -2.91 1.81 -4.63
C -0.10 -1.05 -3.58
H -3.62 1.42 -5.36
H 0.82 -0.17 -5.30
H 0.81 -0.47 -0.85
H 0.75 -1.72 -3.40
C -1.93 0.76 -4.16
H -1.99 0.79 1.93
H -0.25 0.20 4.88
C -0.13 -0.66 -5.05
H 3.69 -1.81 3.69
C 1.60 1.20 4.41
H 3.24 0.37 3.32
C -1.20 0.37 2.55
H 2.02 0.86 5.36
H -0.44 2.15 -3.50
N -1.09 -1.06 0.58
H -1.67 -0.35 3.24
H 0.34 0.35 1.08
C 0.03 0.19 -2.69
F -2.25 2.85 -5.21
H -1.00 -1.59 -3.31
H -2.54 -0.03 -3.72
N 3.13 -2.10 1.68
N -0.57 1.48 3.24
H 2.50 -3.10 3.38
H 1.89 0.83 2.32
N -1.26 0.25 -5.35
H 1.92 2.24 4.27
H 1.21 -1.29 4.30
H -1.53 1.62 -2.22
H -0.04 -2.24 2.62
C -1.19 -0.64 -0.74
C 2.15 0.36 3.27
N -0.04 -0.12 -1.27
S 1.62 -2.27 0.89
C 0.62 -1.46 2.23
C 2.81 -2.09 3.11
H -1.98 -1.39 0.90
H 3.53 -1.20 1.43
C -0.27 -0.39 1.59
C -0.98 1.29 -3.10
F -3.60 2.32 -3.58
H -0.91 1.04 -5.87
H 1.04 0.59 -2.83
H -0.23 1.90 5.26

Vibrational wavenumbers, cm⁻¹: 16, 23, 30, 42, 60, 80, 89, 106, 116, 118, 153, 166, 176, 185, 210, 220, 232, 264, 277, 297, 337, 352, 362, 375, 421, 427, 441, 449, 456, 471, 510, 514, 540, 548, 561, 579, 590, 660, 672, 708, 714, 718, 732, 769, 778, 785, 788, 840, 863, 878, 886, 887, 912, 916, 948, 952, 959, 985, 991, 1008, 1023, 1033, 1069, 1078, 1080, 1081, 1110, 1126, 1133, 1141, 1146, 1148, 1156, 1168, 1179, 1183, 1191, 1202, 1219, 1220, 1236, 1252, 1265, 1267, 1273, 1293, 1300, 1314, 1327, 1330, 1336, 1342, 1349, 1353, 1357, 1370, 1382, 1390, 1397, 1398, 1402, 1407, 1411, 1418, 1419, 1427, 1430, 1465, 1484, 1485, 1490, 1490, 1496, 1504, 1511, 1512, 1520, 1529, 1566, 1747, 2934, 2991, 3002, 3022, 3034, 3038, 3041, 3046, 3052, 3057, 3059, 3063, 3068, 3079, 3081, 3083, 3097, 3105, 3114, 3115, 3116, 3125, 3480, 3536, 3552, 3580, 3586
Zero-point energy: 12.035 eV
Entropy at 298.15 K (vibrations below 60 cm^-1 counted as 60): 663.7 J/(mol K)
Rotational constants (GHz): 0.407, 0.103, 0.090

## O=C(N[C@H]1CCN[C@H](C(F)F)C1)N[C@@H]1CNCCC[C@H]2CNS[C@H]21, C15H27F2N5OS

51
C15H27F2N5OS
N 0.16 -1.80 -1.36
H 3.79 0.77 -0.41
C 2.72 0.97 -0.52
H -3.51 -1.50 0.06
H -3.06 0.85 0.87
H 2.78 2.25 1.25
S 1.73 -1.08 0.86
H 0.04 0.27 -1.21
H -1.82 1.61 4.37
N -1.50 -1.08 0.09
H -3.04 -1.01 4.07
C 0.74 -0.47 -1.61
C -3.10 0.00 1.55
H -1.12 0.37 2.38
H -3.68 -2.66 2.17
C 2.58 2.06 -1.58
C -2.75 -1.28 0.81
H 3.32 0.10 1.94
C 2.21 1.41 0.85
H 0.16 1.64 -3.18
C 2.04 1.67 -4.04
H 0.33 -2.47 -2.09
H 3.94 2.27 -3.26
N -2.11 -0.90 3.67
H 1.67 -0.83 -3.55
O -1.83 -2.91 -1.25
H -2.34 -3.35 1.26
H -0.72 -0.71 0.61
C 0.80 -0.30 -3.15
H 1.52 2.34 -1.66
N 2.34 0.26 1.75
C -1.75 -2.14 2.97
C 2.07 -0.40 -0.83
F -3.76 1.38 4.01
F -2.43 2.56 2.73
H 3.51 0.62 -2.89
H 2.78 -1.05 -1.33
N 0.78 1.04 -3.70
H -0.08 -0.83 -3.52
C -2.67 -2.46 1.79
H -1.76 -2.96 3.69
H 1.81 2.71 -4.29
H 2.43 1.21 -4.94
H -4.11 -0.07 1.94
C -1.12 -1.99 -0.86
H -0.72 -2.04 2.63
C 3.11 1.63 -2.95
C -2.49 1.46 3.53
H 1.16 1.69 0.80
H 3.10 2.94 -1.22
C -2.15 0.22 2.74

Vibrational wavenumbers, cm⁻¹: 13, 22, 33, 51, 61, 86, 90, 98, 120, 136, 148, 169, 186, 204, 229, 234, 241, 282, 294, 296, 307, 337, 362, 380, 385, 425, 433, 445, 455, 499, 513, 518, 540, 545, 555, 589, 606, 616, 652, 682, 706, 717, 737, 756, 778, 791, 806, 844, 854, 873, 887, 894, 916, 920, 937, 956, 978, 989, 1014, 1029, 1034, 1036, 1059, 1062, 1076, 1078, 1086, 1100, 1103, 1126, 1132, 1139, 1145, 1169, 1179, 1184, 1194, 1201, 1203, 1214, 1230, 1248, 1266, 1284, 1289, 1295, 1308, 1312, 1320, 1322, 1343, 1350, 1359, 1362, 1373, 1378, 1379, 1382, 1387, 1388, 1396, 1406, 1410, 1416, 1420, 1423, 1427, 1463, 1477, 1488, 1493, 1494, 1495, 1499, 1501, 1508, 1510, 1517, 1562, 1758, 3000, 3013, 3017, 3026, 3027, 3028, 3033, 3036, 3037, 3050, 3051, 3060, 3066, 3072, 3078, 3089, 3095, 3097, 3097, 3100, 3105, 3119, 3485, 3488, 3523, 3573, 3581
Zero-point energy: 12.022 eV
Entropy at 298.15 K (vibrations below 60 cm^-1 counted as 60): 658.9 J/(mol K)
Rotational constants (GHz): 0.320, 0.137, 0.123

## O=C(N[C@H]1CCN[C@@H](C(F)F)C1)N[C@H]1CNCCC[C@@H]2CNS[C@H]21, C15H27F2N5OS

51
C15H27F2N5OS
C 2.72 -1.65 3.77
H -3.03 3.65 0.75
H 0.58 1.08 -1.45
C 4.04 -2.38 1.90
H -2.87 0.89 -0.48
H 2.29 -1.98 4.72
H 3.44 -0.86 4.00
H -3.60 0.81 -4.54
H 2.81 -3.53 3.03
O 0.02 -2.12 0.41
C 2.22 -0.71 1.50
C 4.80 -3.56 1.35
F 5.85 -3.88 2.15
H 4.18 -4.45 1.24
N -2.21 0.14 -3.12
H 4.78 -1.60 2.10
C -2.85 2.57 0.83
H -3.33 3.50 -1.95
H 3.50 -1.54 -0.02
C -0.82 0.51 -2.92
H -3.69 2.12 1.36
H -1.51 1.40 1.80
F 5.32 -3.26 0.13
H 2.92 0.11 1.66
C -2.69 1.96 -0.57
N 1.24 -0.19 0.56
C -4.18 1.65 -2.67
H -0.53 1.35 -3.57
H 1.15 -0.23 3.31
C -1.21 2.15 -1.00
H 2.32 -2.68 0.64
C -0.49 0.88 -1.48
H -0.19 -0.34 -3.19
H 0.86 -1.86 2.69
N 3.46 -2.76 3.18
H -2.51 2.05 -3.97
N -1.62 2.38 1.59
C -3.72 2.56 -1.54
S -0.39 2.84 0.50
C 0.17 -0.94 0.14
H -4.61 2.83 -0.96
H 1.07 0.81 0.61
H -4.65 0.76 -2.25
C -3.10 1.19 -3.65
H -2.26 -0.66 -3.73
H -1.48 -0.88 -0.96
C 3.01 -1.87 0.89
H -4.94 2.18 -3.24
C 1.63 -1.10 2.85
N -0.77 -0.26 -0.61
H -1.13 2.92 -1.77

Vibrational wavenumbers, cm⁻¹: 13, 25, 33, 47, 52, 73, 81, 95, 110, 134, 142, 164, 172, 209, 224, 248, 265, 276, 281, 312, 312, 356, 369, 382, 399, 423, 432, 452, 462, 479, 509, 514, 535, 550, 559, 577, 586, 620, 665, 684, 715, 728, 767, 782, 797, 815, 817, 830, 843, 874, 884, 895, 916, 919, 941, 967, 978, 986, 988, 996, 1028, 1053, 1064, 1069, 1091, 1094, 1106, 1112, 1123, 1138, 1141, 1154, 1160, 1173, 1184, 1192, 1195, 1200, 1213, 1220, 1237, 1269, 1276, 1278, 1287, 1302, 1308, 1313, 1317, 1338, 1339, 1342, 1357, 1361, 1365, 1372, 1380, 1384, 1387, 1392, 1393, 1403, 1409, 1418, 1424, 1426, 1454, 1466, 1477, 1482, 1487, 1487, 1493, 1497, 1498, 1505, 1507, 1513, 1576, 1740, 2983, 2993, 3012, 3020, 3025, 3028, 3031, 3034, 3042, 3050, 3053, 3054, 3061, 3066, 3072, 3072, 3077, 3078, 3091, 3102, 3104, 3111, 3476, 3477, 3530, 3580, 3588
Zero-point energy: 12.029 eV
Entropy at 298.15 K (vibrations below 60 cm^-1 counted as 60): 662.8 J/(mol K)
Rotational constants (GHz): 0.468, 0.093, 0.084